Computed enthalpies of isomers (gas phase, 298.15 K)

C6H7F3O (±0.009 eV)

isomer: relative enthalpy (eV)
- C=COC/C=C/C(F)(F)F: 0.000
- C=COC/C=C\C(F)(F)F: 0.123

C8H11Cl (±0.008 eV)

- C=C(C)/C=C/[C@@H]1C[C@H]1Cl: 0.000
- C=C(C)/C=C/[C@@H]1C[C@@H]1Cl: 0.046
- C=C(C)/C=C\[C@@H]1C[C@H]1Cl: 0.119
- C=C(C)/C=C\[C@@H]1C[C@@H]1Cl: 0.154

C5H8BrN (±0.007 eV)

- C=CC/C=N/CBr: 0.000
- C=CC/C=N\CBr: 0.109

C12H11BN2O2 (±0.03 eV)

- OB(O)c1ccc(/C=C/c2ncccn2)cc1: 0.000
- C#Cc1cccc2ncc(CN)c(B(O)O)c12: 1.085

C7H11F3O2Si (±0.01 eV)

- C=C[C@@H]([SiH3])OC/C=C/OC(F)(F)F: 0.000
- C=C[C@@H]([SiH3])OC/C=C\OC(F)(F)F: 0.048

C6H12BrNO2 (±0.02 eV)

- CC(C)CNC(=O)OCBr: 0.000
- CC(C)COC(=O)[C@@H](N)Br: 0.146
- CC(C)[C@@H](N)C(=O)OCBr: 0.373

C8H10F3NO (±0.02 eV)

- C=CN1CC[C@@H](C(F)(F)F)CC1=O: 0.000
- CC(C)(C)c1coc(C(F)(F)F)n1: 0.450
- CC(C)(C)c1cc(C(F)(F)F)on1: 1.425
- FC(F)(F)O/C=C/C=N/C1CCC1: 1.992

C9H13NO2 (±0.01 eV)

- N#C[C@@H]1CCCCC[C@H]1C(=O)O: 0.000
- N#C[C@@H]1CCCCC[C@@H]1C(=O)O: 0.047